## Electron affinities of radicals (computed, gas phase, 298.15 K, machine-learned potential, ±0.02 eV)

radical,anion,electron affinity (eV)
[CH2]C(=O)OCC(OC)(OC)C(C)C,[CH2-]C(=O)OCC(OC)(OC)C(C)C,1.964
[CH2]C(=O)OCC(OC)(OC)C1CCC1,[CH2-]C(=O)OCC(OC)(OC)C1CCC1,2.003
COC(C[O])(OC)P(C)C,COC(C[O-])(OC)P(C)C,2.267
COC(C[O])(OC)c1ccc(F)cc1,COC(C[O-])(OC)c1ccc(F)cc1,2.372
COC(CO)(C[S])OC,COC(CO)(C[S-])OC,2.523
COC(C[O])(Cc1ccc([N+](=O)[O-])cc1)OC,COC(C[O-])(Cc1ccc([N+](=O)[O-])cc1)OC,2.726